## Computed geometry (gas phase, Å, at the energy minimum)

### CC(=O)Oc1cccc(CCC=O)c1, C11H12O3

Rotational constants (GHz): 1.275, 0.384, 0.331

26
CC(=O)Oc1cccc(CCC=O)c1 C11H12O3
H 1.9905 -1.2558 1.1234
C -1.2562 -1.3738 -2.4113
H -0.1153 2.0186 2.4247
O -1.4561 -0.0447 -2.1929
C 2.3566 -0.4397 1.7523
H -3.0890 1.0641 -0.5303
C -1.7084 1.6283 1.0371
O 1.3178 0.2461 3.8072
C -1.0822 0.4675 -0.9506
C 0.2410 0.4419 -0.5440
C 2.0309 0.9206 1.1416
C 0.5992 1.0043 0.6801
H 2.6929 1.0913 0.2924
H -2.4646 2.0932 1.6532
O -0.7816 -2.1220 -1.6038
H -2.7326 -1.4046 -3.9473
H -1.0821 -1.2337 -4.5227
C -2.0679 1.0569 -0.1785
H 1.8849 -1.6582 3.5401
H 0.9857 -0.0243 -1.1751
H 2.2288 1.6988 1.8776
H -1.6373 -2.8129 -3.9202
C -1.7100 -1.7395 -3.7915
C 1.8029 -0.6332 3.1372
C -0.3871 1.5973 1.4674
H 3.4390 -0.5865 1.8339

### CC(=O)Oc1cccc(CC[N+](=O)[O-])c1, C10H11NO4

Rotational constants (GHz): 1.147, 0.326, 0.290

26
CC(=O)Oc1cccc(CC[N+](=O)[O-])c1 C10H11NO4
O 4.2714 -0.0261 0.0908
O -2.0912 -0.9689 -1.6509
C 0.4544 -0.5402 2.4129
O -2.5817 -0.2319 0.4336
C -0.3509 0.6269 0.0203
H 2.3830 0.3068 1.9944
C 1.3621 0.1916 1.6564
H -4.8148 0.2385 -0.8191
H -4.6366 -1.1325 -1.9432
H -0.6778 1.0755 -0.9067
N 3.4597 -0.4299 -0.7298
H 3.3137 1.1520 -2.0565
H 2.7210 1.9883 0.2034
C -4.3880 -0.7523 -0.9594
C 1.9530 1.5165 -0.4063
C -1.2407 -0.1121 0.7835
H 1.4449 2.2997 -0.9697
C 0.9648 0.7765 0.4545
H 0.7669 -0.9896 3.3443
H -4.7986 -1.4002 -0.1883
H -1.5785 -1.2620 2.5493
C 2.6228 0.6020 -1.4212
C -0.8551 -0.6999 1.9773
H 1.9077 0.0490 -2.0216
O 3.2872 -1.5973 -1.0333
C -2.8989 -0.6803 -0.8147

### CC(=O)c1cccc(CCC2CC2)c1, C13H16O

Rotational constants (GHz): 1.057, 0.407, 0.326

30
CC(=O)c1cccc(CCC2CC2)c1 C13H16O
C 3.1147 2.9009 -1.4472
H -1.7617 2.5305 -2.3555
H -2.5335 -1.5646 -0.0574
H 1.2656 -3.0099 1.4498
H -1.4414 -4.3732 0.7899
C 0.9924 1.7428 -0.5436
C 2.4670 1.9694 -0.4536
H -0.0273 -1.8792 -0.3506
C -0.9794 0.6740 0.3850
H 0.6635 2.9625 -2.2897
C -1.1551 2.0799 -1.5827
C -1.8759 -1.6436 0.8125
H -2.5693 0.1853 1.7186
H 1.0116 0.4810 1.1769
C -1.7438 1.2642 -0.6260
C -1.6229 -0.2450 1.3862
H 0.0313 -4.3628 -0.2795
H 2.9782 2.5303 -2.4630
H -2.4065 -2.2426 1.5574
C 0.2139 2.3234 -1.5437
H 4.1740 2.9671 -1.2227
C -0.6053 -2.3535 0.4316
C 0.3874 0.9222 0.4111
C 0.1886 -3.0415 1.5049
C -0.5504 -3.8515 0.4718
H -0.2173 -3.0249 2.5065
H -2.8110 1.0834 -0.6582
H -0.9783 -0.3323 2.2623
O 3.1278 1.4166 0.4030
H 2.6631 3.8912 -1.3941

### CC(=O)c1cccc(CCCN)c1, C11H15NO

Rotational constants (GHz): 1.142, 0.539, 0.399

28
CC(=O)c1cccc(CCCN)c1 C11H15NO
H 2.0940 -0.2772 -2.2930
C -1.8572 1.8406 0.6598
H -1.4752 0.7197 -1.1298
O 2.3175 -3.2010 -1.3166
C 2.7935 -0.9192 -1.7580
H -2.0863 2.8741 0.9352
H 1.1986 0.4494 -0.2538
H -0.6531 3.5230 -1.0634
H -2.7316 1.2428 0.9268
C 1.0143 -1.6920 -0.0564
H 3.5066 -1.3485 -2.4541
C -0.2835 -0.0608 1.1898
C 0.6970 -0.3683 0.2466
C -0.6344 -2.4352 1.5319
H 0.6020 -3.7486 0.3484
C -0.9445 -1.1097 1.8263
N -0.4938 2.5423 -1.2594
H -2.5857 2.0672 -1.3382
H -1.1529 -3.2351 2.0415
H 0.2042 2.0095 1.2491
H -0.8740 1.4831 2.5357
C -0.6477 1.3696 1.4744
C 0.3417 -2.7291 0.5928
C 2.0618 -2.0402 -1.0636
H -0.3635 2.4712 -2.2598
C -1.6582 1.7568 -0.8452
H 3.3156 -0.2971 -1.0314
H -1.7053 -0.8871 2.5645

### CC(=O)c1cccc(CCCO)c1, C11H14O2

Rotational constants (GHz): 1.168, 0.527, 0.399

27
CC(=O)c1cccc(CCCO)c1 C11H14O2
C 0.9019 -1.4736 -2.4961
C -0.6716 -1.4921 1.4767
H 0.5578 0.3825 3.0038
C 1.7826 -0.3325 -2.9399
H -1.0702 -1.5131 2.4837
C -1.2271 2.2851 0.7217
H 1.2236 0.4359 -0.5356
H -0.3459 3.4320 -0.5881
H -0.6391 2.5107 2.7592
H 2.1043 -0.5169 -3.9596
C 0.1096 -0.4097 1.0742
O 0.6374 -2.3865 -3.2529
C 0.3465 0.7523 1.9993
H 1.2382 0.6105 -2.8912
H -1.5446 -3.3773 0.9376
O -0.0918 2.9855 0.2205
C -0.8577 1.6975 2.0656
C 0.3606 -1.4574 -1.1029
C 0.6217 -0.4068 -0.2224
H -0.6198 -3.3350 -1.3764
H -2.0758 2.9634 0.8388
H -1.5171 1.4888 0.0301
H 1.2187 1.3136 1.6670
C -0.4279 -2.5295 -0.6826
C -0.9393 -2.5453 0.6063
H 2.6514 -0.2416 -2.2885
H -1.7265 1.1595 2.4517

### CC(=O)c1cccc(CCN)c1, C10H13NO

Rotational constants (GHz): 1.516, 0.595, 0.471

25
CC(=O)c1cccc(CCN)c1 C10H13NO
C -1.4940 2.3857 0.7379
H -0.5488 -2.0321 -2.1419
H 1.1579 -3.0834 -0.2027
H -2.8268 -1.0934 -2.0057
C -2.2542 0.5326 -0.7329
H 0.4220 3.3593 0.7536
C 0.3357 -0.5335 -0.8895
H 1.8346 -2.5305 2.0988
C -0.3563 3.0651 1.4574
N 1.6732 -1.7891 1.4310
C 1.8582 -2.2843 0.0698
H 0.7155 -1.4869 1.5601
H 1.9156 -1.5202 -1.9329
C -0.7294 -1.1402 -1.5548
H 0.0962 2.3875 2.1813
O -2.6247 2.8248 0.8041
C 1.7117 -1.1406 -0.9305
H 2.8655 -2.6935 -0.0057
C 0.0832 0.6173 -0.1435
H 0.9073 1.0866 0.3766
H -3.2420 0.9635 -0.6593
H 2.4577 -0.3799 -0.6999
C -1.2022 1.1544 -0.0594
C -2.0151 -0.6116 -1.4791
H -0.7410 3.9421 1.9671